## Reaction enthalpies from bond strengths, computed (gas phase, 298.15 K, bond dissociation enthalpies in kcal/mol, ±0.5 kcal/mol)

CN=CC1CCC1 + ammonia, N -> CN=CN + cyclobutane, C1CCC1
Broken: C-C in CN=CC1CCC1 90.8, N-H in ammonia, N 107.2
Formed: C-N in CN=CN 96.9, C-H in cyclobutane, C1CCC1 99.8
ΔH = 198.0 - 196.7 = 1.3 kcal/mol

C=CCNC(=O)CC + methane, C -> C=CCNC(C)=O + ethane, CC
Broken: C-C in C=CCNC(=O)CC 87.1, C-H in methane, C 104.7
Formed: C-C in C=CCNC(C)=O 88.2, C-H in ethane, CC 101.0
ΔH = 191.8 - 189.2 = 2.6 kcal/mol

CC(Cl)CO + bromine, BrBr -> OCC(Cl)Br + bromomethane, CBr
Broken: C-C in CC(Cl)CO 90.7, Br-Br in bromine, BrBr 46.0
Formed: C-Br in OCC(Cl)Br 66.7, C-Br in bromomethane, CBr 70.2
ΔH = 136.7 - 136.9 = -0.2 kcal/mol

NCCC(=O)CS + chloromethane, CCl -> CSCC(=O)CCN + hydrogen chloride, Cl
Broken: S-H in NCCC(=O)CS 87.7, C-Cl in chloromethane, CCl 83.6
Formed: S-C in CSCC(=O)CCN 75.3, H-Cl in hydrogen chloride, Cl 103.0
ΔH = 171.3 - 178.3 = -7.0 kcal/mol